# Proton affinities (calculated, gas phase, 298.15 K, from a machine-learned potential, ±0.5 kcal/mol)

## C[Si](C)(C)C(O)C=CC(=O)Br

ion formed: atom; proton affinity (kcal/mol)
C[Si](C)(C)C(O)C=CC(=[OH+])Br: O; 203.5

## C[Si](C)(C)C(O)C=CC=O

C[Si](C)(C)C(O)C=CC=[OH+]: O; 212.7

## Cc1ccc(C(=O)C=CCO)cc1

Cc1ccc(C(=[OH+])C=CCO)cc1: O; 220.9

## Cc1ccc(C(O)C=CC=O)cc1

Cc1ccc(C(O)C=CC=[OH+])cc1: O; 204.5

## N#CC(=O)C=CC(O)C(F)F

N#CC(=[OH+])C=CC(O)C(F)F: O; 184.6
[NH+]#CC(=O)C=CC(O)C(F)F: N; 179.2

## N#CC(=O)C=CC(O)CF

N#CC(=[OH+])C=CC(O)CF: O; 189.1
[NH+]#CC(=O)C=CC(O)CF: N; 180.6

## N#CC(=O)C=CCO

N#CC(=[OH+])C=CCO: O; 190.8
[NH+]#CC(=O)C=CCO: N; 182.6

## N#CC(O)C=CC=O

N#CC(O)C=CC=[OH+]: O; 191.6
[NH+]#CC(O)C=CC=O: N; 188.2

## N#CCC(=O)C=CC(O)CO

N#CCC(=O)C=CC(O)C[OH2+]: O; 201.5
N#CCC(=O)C=CC([OH2+])CO: O; 201.2
N#CCC(=[OH+])C=CC(O)CO: O; 197.6
[NH+]#CCC(=O)C=CC(O)CO: N; 189.9

## N#CCC(=O)C=CCO

N#CCC(=[OH+])C=CCO: O; 201.1
[NH+]#CCC(=O)C=CCO: N; 193.3

## N#CCC(O)C=CC(=O)CF

N#CCC(O)C=CC(=[OH+])CF: O; 198.6
[NH+]#CCC(O)C=CC(=O)CF: N; 191.1

## N#CCC(O)C=CC=O

N#CCC(O)C=CC=[OH+]: O; 197.8
[NH+]#CCC(O)C=CC=O: N; 191.2